## Bonds broken and formed (computed, gas phase, 298.15 K, bond dissociation enthalpies in kcal/mol, machine-learned potential, ±0.5 kcal/mol)

C=Cc1nccc(O)n1 + hydrogen bromide, Br -> C=Cc1nccc(Br)n1 + water, O: ΔH 7.7 kcal/mol
  broken: C-O in C=Cc1nccc(O)n1 115.6, Br-H in hydrogen bromide, Br 87.2
  formed: C-Br in C=Cc1nccc(Br)n1 76.5, O-H in water, O 118.6

C=Cc1nccc(S)n1 + water, O -> vinyl alcohol, C=CO + Sc1ccncn1: ΔH 15.0 kcal/mol
  broken: C-C in C=Cc1nccc(S)n1 115.0, O-H in water, O 118.6
  formed: C-O in vinyl alcohol, C=CO 109.7, C-H in Sc1ccncn1 108.9

CC(=O)Nc1ccnc(C2CC2)n1 + water, O -> acetic acid, CC(=O)O + Nc1ccnc(C2CC2)n1: ΔH 0.3 kcal/mol
  broken: C-N in CC(=O)Nc1ccnc(C2CC2)n1 91.0, O-H in water, O 118.6
  formed: C-O in acetic acid, CC(=O)O 109.3, N-H in Nc1ccnc(C2CC2)n1 100.0

CC(=O)Nc1ccnc(CN)n1 + methane, C -> methylamine, CN + CC(=O)Nc1ccnc(C)n1: ΔH 4.4 kcal/mol
  broken: N-C in CC(=O)Nc1ccnc(CN)n1 76.7, C-H in methane, C 104.7
  formed: N-C in methylamine, CN 84.2, C-H in CC(=O)Nc1ccnc(C)n1 92.8

CC(=O)Nc1ccnc(F)n1 + hydrogen, [H][H] -> acetamide, CC(N)=O + Fc1ncccn1: ΔH -2.2 kcal/mol
  broken: N-C in CC(=O)Nc1ccnc(F)n1 113.3, H-H in hydrogen, [H][H] 104.1
  formed: N-H in acetamide, CC(N)=O 111.6, C-H in Fc1ncccn1 108.0